Computed effects of one substituent (gas phase)

Length of the C-C bond

| substituent | molecule | length of the C-C bond (Å) |
| --- | --- | --- |
| carboxymethyl | NC(=O)C(=O)CC(=O)O | 1.534 |
| dimethylamino | CN(C)C(=O)C(N)=O | 1.543 |
| 4-pyridyl | NC(=O)C(=O)c1ccncc1 | 1.542 |
| dihydroxyboryl | NC(=O)C(=O)B(O)O | 1.534 |
| methylthio | CSC(=O)C(N)=O | 1.534 |

Length of the C:C bond

| substituent | molecule | length of the C:C bond (Å) |
| --- | --- | --- |
| aminomethyl | NCc1csc(Cl)n1 | 1.362 |
| cyclopropyl | Clc1nc(C2CC2)cs1 | 1.367 |
| acetyl | CC(=O)c1csc(Cl)n1 | 1.366 |
| ethyl | CCc1csc(Cl)n1 | 1.363 |
| chloro | Clc1csc(Cl)n1 | 1.361 |